Calculated electron affinities of radicals (isolated molecules, 298.15 K, ±0.5 kcal/mol):

radical: anion | electron affinity (kcal/mol)
[S]C12CCNC1NCS2: [S-]C12CCNC1NCS2 | 53.6
SC12CC[N]C1NCS2: SC12CC[N-]C1NCS2 | 35.3